## Conformers, computed (gas phase, atoms numbered as in the SMILES, hydrogens last, ±0.4 kJ/mol)

### CC[C@@](O)(CO)c1cc2c(cc1OC(F)(F)F)CCC2

conformer: shape | energy above the lowest (kJ/mol)
1: C1-C2-C3-O4 65°; C2-C3-O4-H26 155°; C2-C3-C5-O6 -169°; C3-C5-O6-H29 -73°; C2-C3-C7-C8 118°; hydrogen bond O4-H···O6 2.14 Å | 0.00
2: C1-C2-C3-O4 64°; C2-C3-O4-H26 155°; C2-C3-C5-O6 -169°; C3-C5-O6-H29 -71°; C2-C3-C7-C8 117°; hydrogen bond O4-H···O6 2.13 Å | 2.82
3: C1-C2-C3-O4 64°; C2-C3-O4-H26 76°; C2-C3-C5-O6 -64°; C3-C5-O6-H29 -169°; C2-C3-C7-C8 118°; hydrogen bond O4-H···O6 2.11 Å | 5.83
4: C1-C2-C3-O4 -62°; C2-C3-O4-H26 158°; C2-C3-C5-O6 -172°; C3-C5-O6-H29 -71°; C2-C3-C7-C8 112°; hydrogen bond O4-H···O6 2.15 Å | 6.17
5: C1-C2-C3-O4 65°; C2-C3-O4-H26 159°; C2-C3-C5-O6 -171°; C3-C5-O6-H29 173°; C2-C3-C7-C8 115°; hydrogen bond O4-H···O6 2.11 Å | 7.50

### C[Si](C)(C)C(=O)Cc1ccncc1

1: C1-Si2-C5-O6 91°; Si2-C5-C7-C8 65°; C5-C7-C8-C9 63° | 0.00
2: C1-Si2-C5-O6 24°; Si2-C5-C7-C8 80°; C5-C7-C8-C9 53° | 2.92
3: C1-Si2-C5-O6 90°; Si2-C5-C7-C8 167°; C5-C7-C8-C9 -114° | 7.08

### Oc1[nH]c(OC(F)(F)F)cc1O[C@@H]1CC[C@H]2OCCCC[C@@H]2N1

1: H24-O1-C2-N3 -175°; N3-C4-O5-C6 -100°; C4-O5-C6-F7 57°; C10-C11-O12-C13 134°; C11-O12-C13-C14 -157°; O12 on C13 equatorial; O17 on C16 equatorial; C21 on C22 equatorial; hydrogen bond O1-H···N23 1.75 Å | 0.00
2: H24-O1-C2-N3 -173°; N3-C4-O5-C6 100°; C4-O5-C6-F7 64°; C10-C11-O12-C13 132°; C11-O12-C13-C14 -157°; O12 on C13 equatorial; O17 on C16 equatorial; C21 on C22 equatorial; hydrogen bond O1-H···N23 1.74 Å | 1.02
3: H24-O1-C2-N3 161°; N3-C4-O5-C6 97°; C4-O5-C6-F7 -177°; C10-C11-O12-C13 -121°; C11-O12-C13-C14 49°; hydrogen bond O1-H···N23 1.78 Å | 13.43
4: H24-O1-C2-N3 173°; N3-C4-O5-C6 97°; C4-O5-C6-F7 64°; C10-C11-O12-C13 -133°; C11-O12-C13-C14 46°; O12 on C13 equatorial; O17 on C16 equatorial; C21 on C22 equatorial; hydrogen bond O1-H···N23 1.75 Å | 14.44
5: H24-O1-C2-N3 161°; N3-C4-O5-C6 102°; C4-O5-C6-F7 64°; C10-C11-O12-C13 -121°; C11-O12-C13-C14 47°; hydrogen bond O1-H···N23 1.79 Å | 16.72

### Oc1[nH]c(OC(F)(F)F)cc1O[C@@H]1CC[C@H]2OCCCC[C@H]2N1

1: H24-O1-C2-N3 -171°; N3-C4-O5-C6 -100°; C4-O5-C6-F7 -64°; C10-C11-O12-C13 135°; C11-O12-C13-C14 -161°; hydrogen bond O1-H···N23 1.72 Å | 0.00
2: H24-O1-C2-N3 172°; N3-C4-O5-C6 98°; C4-O5-C6-F7 -176°; C10-C11-O12-C13 57°; C11-O12-C13-C14 176°; O12 on C13 axial; O17 on C16 axial; C21 on C22 equatorial | 3.73
3: H24-O1-C2-N3 170°; N3-C4-O5-C6 100°; C4-O5-C6-F7 -176°; C10-C11-O12-C13 59°; C11-O12-C13-C14 178°; O12 on C13 axial; O17 on C16 axial; C21 on C22 equatorial | 3.82
4: H24-O1-C2-N3 170°; N3-C4-O5-C6 103°; C4-O5-C6-F7 66°; C10-C11-O12-C13 64°; C11-O12-C13-C14 -177°; O12 on C13 axial; O17 on C16 axial; C21 on C22 equatorial | 4.25
5: H24-O1-C2-N3 169°; N3-C4-O5-C6 100°; C4-O5-C6-F7 63°; C10-C11-O12-C13 -130°; C11-O12-C13-C14 44°; O12 on C13 equatorial; O17 on C16 equatorial; C21 on C22 axial; hydrogen bond O1-H···N23 1.77 Å | 8.50